**Calculated geometry (gas phase, Å, at the energy minimum)**

16
C6H7BrO2
H 1.460 -1.142 0.882
C 1.029 -0.182 -1.036
O 0.273 0.451 -1.749
H 2.466 -0.334 -2.616
H -1.198 1.546 0.061
H -3.513 1.390 0.981
C 2.364 -0.639 -1.582
C -1.545 0.568 0.407
H -0.571 -0.577 1.997
C -2.680 0.781 1.372
H 2.503 -1.710 -1.466
C 0.714 -0.565 0.353
C -0.426 -0.239 0.979
O -2.723 0.339 2.494
Br 3.797 0.205 -0.578
H -1.950 0.107 -0.498

Structure: O=CC/C=C\C(=O)CBr

33
C13H16F3P
H -1.183 1.331 -0.515
H -0.087 3.064 2.803
H -0.976 3.064 -0.268
C -1.303 -1.635 -0.331
C -1.849 -1.723 -1.604
H 0.807 4.104 1.678
F -0.759 -1.631 -5.018
C 0.789 3.125 2.156
H 2.551 0.723 2.840
H -1.899 -1.927 0.525
H 0.816 -0.624 -3.384
F -2.619 -2.339 -4.189
H 1.564 -0.501 3.661
C 0.756 -0.816 -1.248
H 2.627 -0.674 0.797
C 0.220 -0.902 -2.527
H 1.688 3.035 2.764
C -1.083 -1.352 -2.704
C 2.020 -1.091 1.598
P 0.771 1.824 0.858
H -0.395 0.569 2.596
H 1.766 -0.455 -1.124
F -2.266 -0.228 -4.398
C -0.001 -1.173 -0.130
C -0.932 2.092 0.222
H -2.857 -2.085 -1.744
H -0.020 -1.717 1.915
C 0.516 -1.019 1.268
H 2.420 -2.060 1.886
C 0.481 0.381 1.970
C 1.784 -0.038 2.700
H -1.669 2.069 1.027
C -1.679 -1.393 -4.077

Structure: CP(C)[C@@H]1CC[C@@H]1c1ccc(C(F)(F)F)cc1

31
C10H14N4O3
O 3.445 0.895 0.891
H -0.217 -0.127 3.126
C -0.451 -1.553 0.170
N -1.576 -1.043 -1.934
H -3.878 -2.849 -3.569
H 2.350 3.167 0.813
H 1.591 -0.783 1.436
H -1.210 0.517 2.027
H 0.068 3.201 1.731
C 0.351 2.402 1.046
C -2.157 -3.081 -0.838
C -2.450 -1.394 -2.874
N 0.204 -0.393 -0.026
C -3.172 -2.580 -2.796
C 2.372 0.638 0.025
N -0.432 0.734 2.638
H -2.014 -3.744 0.003
O 1.964 1.786 -0.677
H -0.515 2.193 0.412
O -0.293 -2.294 1.129
C 1.235 0.079 0.873
C 1.519 2.840 0.185
H 1.244 3.654 -0.480
N -3.033 -3.432 -1.779
C 0.707 1.154 1.840
H 4.187 1.187 0.355
H -0.007 0.118 -0.870
H 1.526 1.394 2.520
C -1.433 -1.894 -0.916
H 2.653 -0.074 -0.752
H -2.578 -0.717 -3.708

Structure: N[C@@H]1CCO[C@@H](O)[C@@H]1NC(=O)c1cnccn1